Computed proton affinities of COC(=O)CNCF (isolated molecules, 298.15 K, from a machine-learned potential, ±1.9 kJ/mol)

ion formed: atom, proton affinity (kJ/mol)
COC(=O)C[NH2+]CF: N, 881.4
COC(=[OH+])CNCF: O, 860.2
C[OH+]C(=O)CNCF: O, 789.4